# Conformers (calculated, isolated molecules, atoms numbered as in the SMILES, hydrogens last, ±0.004 eV)

## C=CC/C=N/COC(C)=O

conformer	shape	ΔE (eV)
1	C1-C2-C3-C4 12°; C2-C3-C4-N5 -118°; C4-N5-C6-O7 -124°; N5-C6-O7-C8 78°; C6-O7-C8-C9 -175°	0.000
2	C1-C2-C3-C4 114°; C2-C3-C4-N5 119°; C4-N5-C6-O7 -120°; N5-C6-O7-C8 79°; C6-O7-C8-C9 -177°	0.026
3	C1-C2-C3-C4 -118°; C2-C3-C4-N5 -119°; C4-N5-C6-O7 -126°; N5-C6-O7-C8 78°; C6-O7-C8-C9 -176°	0.026
4	C1-C2-C3-C4 -117°; C2-C3-C4-N5 126°; C4-N5-C6-O7 -122°; N5-C6-O7-C8 79°; C6-O7-C8-C9 -177°	0.041
5	C1-C2-C3-C4 120°; C2-C3-C4-N5 -123°; C4-N5-C6-O7 0°; N5-C6-O7-C8 -180°; C6-O7-C8-C9 -179°	0.041

## C=CC/C=N\COC(C)=O

conformer	shape	ΔE (eV)
1	C1-C2-C3-C4 16°; C2-C3-C4-N5 -90°; C4-N5-C6-O7 169°; N5-C6-O7-C8 -75°; C6-O7-C8-C9 175°	0.000
2	C1-C2-C3-C4 -117°; C2-C3-C4-N5 -99°; C4-N5-C6-O7 143°; N5-C6-O7-C8 -79°; C6-O7-C8-C9 175°	0.013
3	C1-C2-C3-C4 121°; C2-C3-C4-N5 -78°; C4-N5-C6-O7 -136°; N5-C6-O7-C8 79°; C6-O7-C8-C9 -175°	0.028

## C#C/C(=C/c1c(OC(F)(F)F)ccc(OC)c1/C=N/O)SC1CC1

conformer	shape	ΔE (eV)
1	C3-C4-C5-C6 -70°; C5-C6-O7-C8 -98°; C6-O7-C8-F9 55°; C13-C14-O15-C16 1°; C14-C17-C18-N19 -165°	0.000
2	C3-C4-C5-C6 -79°; C5-C6-O7-C8 -98°; C6-O7-C8-F9 -64°; C13-C14-O15-C16 1°; C14-C17-C18-N19 -159°	0.034
3	C3-C4-C5-C6 73°; C5-C6-O7-C8 -156°; C6-O7-C8-F9 -73°; C13-C14-O15-C16 -1°; C14-C17-C18-N19 159°	0.052
4	C3-C4-C5-C6 -60°; C5-C6-O7-C8 163°; C6-O7-C8-F9 71°; C13-C14-O15-C16 -1°; C14-C17-C18-N19 157°	0.062

## C#C/C(=C\c1c(OC(F)(F)F)ccc(OC)c1/C=N/O)SC1CC1

conformer	shape	ΔE (eV)
1	C3-C4-C5-C6 -122°; C5-C6-O7-C8 103°; C6-O7-C8-F9 -173°; C13-C14-O15-C16 1°; C14-C17-C18-N19 -133°	0.000
2	C3-C4-C5-C6 -120°; C5-C6-O7-C8 103°; C6-O7-C8-F9 -54°; C13-C14-O15-C16 0°; C14-C17-C18-N19 -132°	0.032
3	C3-C4-C5-C6 -62°; C5-C6-O7-C8 -96°; C6-O7-C8-F9 56°; C13-C14-O15-C16 0°; C14-C17-C18-N19 -171°	0.050
4	C3-C4-C5-C6 -63°; C5-C6-O7-C8 157°; C6-O7-C8-F9 74°; C13-C14-O15-C16 1°; C14-C17-C18-N19 175°	0.052
5	C3-C4-C5-C6 -57°; C5-C6-O7-C8 156°; C6-O7-C8-F9 -46°; C13-C14-O15-C16 -1°; C14-C17-C18-N19 165°	0.080